Bond strengths (computed, isolated molecules, 298.15 K, from a machine-learned potential, ±0.5 kcal/mol):

Nc1ccc(-c2ccnc(O)c2)cc1:

bond	radicals formed	bond dissociation enthalpy (kcal/mol)
N-H	[NH]c1ccc(-c2ccnc(O)c2)cc1 + [H]	90.7
O-H	Nc1ccc(-c2ccnc([O])c2)cc1 + [H]	96.8
C-N	[NH2] + Oc1cc(-c2cc[c]cc2)ccn1	104.9
C-H	Nc1ccc(-c2c[c]nc(O)c2)cc1 + [H]	108.5
C-H	Nc1c[c]c(-c2ccnc(O)c2)cc1 + [H]	112.4
C-H	Nc1[c]cc(-c2ccnc(O)c2)cc1 + [H]	113.3
C-H	Nc1ccc(-c2[c]cnc(O)c2)cc1 + [H]	114.3
C-H	Nc1ccc(-c2[c]c(O)ncc2)cc1 + [H]	114.5
C-O	Nc1ccc(-c2c[c]ncc2)cc1 + [OH]	115.0
C-C	Nc1cc[c]cc1 + Oc1c[c]ccn1	119.7

O=Cc1ccnc(O)c1:

bond	radicals formed	bond dissociation enthalpy (kcal/mol)
C-H	O=[C]c1ccnc(O)c1 + [H]	91.5
C-C	[CH]=O + Oc1c[c]ccn1	96.9
O-H	[O]c1cc(C=O)ccn1 + [H]	97.9
C-H	O=Cc1c[c]nc(O)c1 + [H]	109.2
C-O	O=Cc1c[c]ncc1 + [OH]	115.3
C-H	O=Cc1[c]c(O)ncc1 + [H]	115.5
C-H	O=Cc1[c]cnc(O)c1 + [H]	115.8

OB(O)c1ccnc(O)c1:

bond	radicals formed	bond dissociation enthalpy (kcal/mol)
O-H	[O]c1cc(B(O)O)ccn1 + [H]	96.6
C-H	OB(O)c1c[c]nc(O)c1 + [H]	108.6
C-H	OB(O)c1[c]c(O)ncc1 + [H]	112.3
C-H	OB(O)c1[c]cnc(O)c1 + [H]	112.7
C-O	OB(O)c1c[c]ncc1 + [OH]	114.9
O-H	[O]B(O)c1ccnc(O)c1 + [H]	115.6
C-B	O[B]O + Oc1c[c]ccn1	116.6
B-O	[OH] + O[B]c1ccnc(O)c1	149.2

OCCc1ccnc(O)c1:

bond	radicals formed	bond dissociation enthalpy (kcal/mol)
C-C	[CH2]O + [CH2]c1ccnc(O)c1	76.7
C-H	OC[CH]c1ccnc(O)c1 + [H]	91.5
C-O	[OH] + [CH2]Cc1ccnc(O)c1	95.3
C-H	O[CH]Cc1ccnc(O)c1 + [H]	95.9
O-H	[O]c1cc(CCO)ccn1 + [H]	97.3
C-C	[CH2]CO + Oc1c[c]ccn1	104.3
O-H	[O]CCc1ccnc(O)c1 + [H]	105.9
C-H	OCCc1c[c]nc(O)c1 + [H]	108.6
C-H	OCCc1[c]cnc(O)c1 + [H]	114.7
C-H	OCCc1[c]c(O)ncc1 + [H]	114.9
C-O	OCCc1c[c]ncc1 + [OH]	115.2

Oc1cc(-c2ccc(Cl)cc2)ccn1:

bond	radicals formed	bond dissociation enthalpy (kcal/mol)
C-Cl	Oc1cc(-c2cc[c]cc2)ccn1 + [Cl]	97.1
O-H	[O]c1cc(-c2ccc(Cl)cc2)ccn1 + [H]	97.5
C-H	Oc1cc(-c2ccc(Cl)cc2)c[c]n1 + [H]	108.7
C-H	Oc1cc(-c2[c]cc(Cl)cc2)ccn1 + [H]	112.8
C-H	Oc1cc(-c2c[c]c(Cl)cc2)ccn1 + [H]	114.5
C-H	Oc1cc(-c2ccc(Cl)cc2)[c]cn1 + [H]	114.6
C-H	Oc1[c]c(-c2ccc(Cl)cc2)ccn1 + [H]	114.7
C-O	[OH] + Clc1ccc(-c2c[c]ncc2)cc1	115.2
C-C	Oc1c[c]ccn1 + Clc1cc[c]cc1	118.6

Oc1cc(-c2ccco2)ccn1:

bond	radicals formed	bond dissociation enthalpy (kcal/mol)
O-H	[O]c1cc(-c2ccco2)ccn1 + [H]	97.4
C-H	Oc1cc(-c2ccco2)c[c]n1 + [H]	108.9
C-H	Oc1cc(-c2ccco2)[c]cn1 + [H]	114.9
C-H	Oc1[c]c(-c2ccco2)ccn1 + [H]	115.1
C-O	[OH] + [c]1cc(-c2ccco2)ccn1	115.2
C-H	Oc1cc(-c2[c]cco2)ccn1 + [H]	119.8
C-H	Oc1cc(-c2cc[c]o2)ccn1 + [H]	120.0
C-H	Oc1cc(-c2c[c]co2)ccn1 + [H]	120.2
C-C	Oc1c[c]ccn1 + [c]1ccco1	127.8

Oc1cc(-c2ccncc2)ccn1:

bond	radicals formed	bond dissociation enthalpy (kcal/mol)
O-H	[O]c1cc(-c2ccncc2)ccn1 + [H]	97.8
C-H	Oc1cc(-c2c[c]ncc2)ccn1 + [H]	107.5
C-H	Oc1cc(-c2ccncc2)c[c]n1 + [H]	108.8
C-H	Oc1cc(-c2[c]cncc2)ccn1 + [H]	113.2
C-H	Oc1cc(-c2ccncc2)[c]cn1 + [H]	114.7
C-H	Oc1[c]c(-c2ccncc2)ccn1 + [H]	114.9
C-O	[OH] + [c]1cc(-c2ccncc2)ccn1	115.3
C-C	Oc1c[c]ccn1 + [c]1ccncc1	117.2

Oc1cc(Br)ccn1:

bond	radicals formed	bond dissociation enthalpy (kcal/mol)
C-Br	Oc1c[c]ccn1 + [Br]	81.4
O-H	[O]c1cc(Br)ccn1 + [H]	98.1
C-H	Oc1cc(Br)c[c]n1 + [H]	108.7
C-O	[OH] + Brc1c[c]ncc1	115.0
C-H	Oc1[c]c(Br)ccn1 + [H]	116.1
C-H	Oc1cc(Br)[c]cn1 + [H]	116.1